# Reaction enthalpies from bond strengths (computed, gas phase, 298.15 K, bond dissociation enthalpies in kJ/mol, from a machine-learned potential, ±2 kJ/mol)

COC1COOC1 + hydrogen, [H][H] → methanol, CO + C1COOC1
Broken: O-C in COC1COOC1 359.9, H-H in hydrogen, [H][H] 435.4
Formed: O-H in methanol, CO 438.1, C-H in C1COOC1 418.9
ΔH = 795.3 - 857.0 = -61.7 kJ/mol

COCC1COOC1 + chlorine, ClCl → ClC1COOC1 + COCCl
Broken: C-C in COCC1COOC1 364.2, Cl-Cl in chlorine, ClCl 242.0
Formed: C-Cl in ClC1COOC1 348.1, C-Cl in COCCl 349.0
ΔH = 606.2 - 697.1 = -90.9 kJ/mol

CP(C)C1COOC1 + water, O → OC1COOC1 + CPC
Broken: C-P in CP(C)C1COOC1 300.9, O-H in water, O 496.4
Formed: C-O in OC1COOC1 398.7, P-H in CPC 335.3
ΔH = 797.3 - 734.0 = 63.3 kJ/mol

CSC1COOC1 + chloromethane, CCl → dimethyl sulfide, CSC + ClC1COOC1
Broken: S-C in CSC1COOC1 301.5, C-Cl in chloromethane, CCl 349.7
Formed: S-C in dimethyl sulfide, CSC 304.5, C-Cl in ClC1COOC1 348.1
ΔH = 651.2 - 652.6 = -1.4 kJ/mol

FCC1COOC1 + chloromethane, CCl → fluoromethane, CF + ClCC1COOC1
Broken: F-C in FCC1COOC1 471.5, C-Cl in chloromethane, CCl 349.7
Formed: F-C in fluoromethane, CF 461.5, C-Cl in ClCC1COOC1 353.8
ΔH = 821.2 - 815.3 = 5.9 kJ/mol

NC(=O)C1COOC1 + chloromethane, CCl → methane, C + NC(=O)C1(Cl)COOC1
Broken: H-C in NC(=O)C1COOC1 397.3, C-Cl in chloromethane, CCl 349.7
Formed: H-C in methane, C 438.0, C-Cl in NC(=O)C1(Cl)COOC1 323.8
ΔH = 747.0 - 761.8 = -14.8 kJ/mol